## Calculated bond strengths of O=S(=O)(O)CS (isolated molecules, 298.15 K, from a machine-learned potential, ±1.8 kJ/mol)

bond	radicals formed	bond dissociation enthalpy (kJ/mol)
C-S	O=[S](=O)O + [CH2]S	299.0
C-S	[CH2]S(=O)(=O)O + sulfanyl radical, [SH]	321.2
S-H	O=S(=O)(O)C[S] + hydrogen atom, [H]	371.8
O-S	O=[S](=O)CS + hydroxyl radical, [OH]	380.0
C-H	O=S(=O)(O)[CH]S + hydrogen atom, [H]	390.0
O-H	[O]S(=O)(=O)CS + hydrogen atom, [H]	460.3